**Calculated bonds broken and formed (gas phase, 298.15 K, bond dissociation enthalpies in kJ/mol, ±2 kJ/mol)**

O=C(O)c1cc(S)cc(Br)n1 + Cl -> O=C(O)c1cc(S)c(Cl)c(Br)n1 + [H][H]
Broken: C-H in O=C(O)c1cc(S)cc(Br)n1 483.0, Cl-H in Cl 431.1
Formed: C-Cl in O=C(O)c1cc(S)c(Cl)c(Br)n1 402.7, H-H in [H][H] 435.4
ΔH = 914.1 - 838.1 = 76.0 kJ/mol

N#CCC=NCCN + OO -> NCO + N#CCC=NCO
Broken: C-C in N#CCC=NCCN 302.4, O-O in OO 209.5
Formed: C-O in NCO 386.6, C-O in N#CCC=NCO 359.8
ΔH = 511.9 - 746.4 = -234.5 kJ/mol

CC(C)c1c[nH]c(O)n1 + S -> CC(C)S + Oc1ncc[nH]1
Broken: C-C in CC(C)c1c[nH]c(O)n1 452.8, S-H in S 380.5
Formed: C-S in CC(C)S 308.3, C-H in Oc1ncc[nH]1 494.5
ΔH = 833.3 - 802.8 = 30.5 kJ/mol

CC(=O)OC(C)CN + CCl -> CC(C)CN + CC(=O)OCl
Broken: C-O in CC(=O)OC(C)CN 382.5, C-Cl in CCl 349.7
Formed: C-C in CC(C)CN 371.3, O-Cl in CC(=O)OCl 196.7
ΔH = 732.2 - 568.0 = 164.2 kJ/mol

CC(=O)OCNC(=O)CN=[N+]=[N-] + [H][H] -> CC(=O)O + CNC(=O)CN=[N+]=[N-]
Broken: O-C in CC(=O)OCNC(=O)CN=[N+]=[N-] 356.9, H-H in [H][H] 435.4
Formed: O-H in CC(=O)O 457.3, C-H in CNC(=O)CN=[N+]=[N-] 392.2
ΔH = 792.3 - 849.5 = -57.2 kJ/mol

CCOc1cccnc1S(N)(=O)=O + OO -> NS(=O)(=O)c1ncccc1O + CCOO
Broken: C-O in CCOc1cccnc1S(N)(=O)=O 428.8, O-O in OO 209.5
Formed: C-O in NS(=O)(=O)c1ncccc1O 494.1, O-O in CCOO 184.5
ΔH = 638.3 - 678.6 = -40.3 kJ/mol